**Conformers (calculated, gas phase, atoms numbered as in the SMILES, hydrogens last, machine-learned potential, ±0.4 kJ/mol)**

CC(=O)O[C@H]1NC(=O)[C@@H]1P(C)C

| conformer | shape | relative energy (kJ/mol) |
| --- | --- | --- |
| 1 | C1-C2-O4-C5 180°; C2-O4-C5-N6 70°; C7-C9-P10-C11 67° | 0.00 |
| 2 | C1-C2-O4-C5 179°; C2-O4-C5-N6 69°; C7-C9-P10-C11 176° | 4.01 |
| 3 | C1-C2-O4-C5 180°; C2-O4-C5-N6 70°; C7-C9-P10-C11 -154° | 7.32 |
| 4 | C1-C2-O4-C5 -180°; C2-O4-C5-N6 177°; C7-C9-P10-C11 171° | 7.92 |
| 5 | C1-C2-O4-C5 -179°; C2-O4-C5-N6 -179°; C7-C9-P10-C11 -34° | 11.35 |

CC(=O)O[C@H]1NC(=O)[C@H]1[N+](=O)[O-]

| conformer | shape | relative energy (kJ/mol) |
| --- | --- | --- |
| 1 | C1-C2-O4-C5 -180°; C2-O4-C5-N6 69°; C7-C9-N10-O11 -165° | 0.00 |
| 2 | C1-C2-O4-C5 177°; C2-O4-C5-N6 -170°; C7-C9-N10-O11 49° | 6.85 |

18
CC(=O)O[C@H]1NC(=O)[C@H]1[N+](=O)[O-] conformer 1, 0.00 kJ/mol
C -1.317 0.161 2.634
C -1.034 -0.600 1.381
O -1.648 -1.542 0.954
O 0.035 -0.083 0.723
C 0.341 -0.764 -0.477
N -0.624 -0.614 -1.534
C 0.179 0.118 -2.374
O 0.048 0.560 -3.474
C 1.333 0.046 -1.345
N 1.736 1.337 -0.735
O 2.804 1.344 -0.144
O 0.965 2.273 -0.841
H -0.419 0.215 3.244
H -1.601 1.179 2.373
H -2.120 -0.324 3.176
H 0.622 -1.789 -0.253
H -1.528 -1.042 -1.651
H 2.230 -0.475 -1.656

18
CC(=O)O[C@H]1NC(=O)[C@H]1[N+](=O)[O-] conformer 2, 6.85 kJ/mol
C 1.568 -0.202 -2.394
C 0.436 -0.540 -1.482
O -0.714 -0.709 -1.788
O 0.850 -0.609 -0.189
C -0.191 -0.871 0.727
N 0.271 -0.702 2.077
C -0.541 0.356 2.395
O -0.687 1.028 3.369
C -1.222 0.262 1.005
N -1.138 1.492 0.187
O -0.034 2.005 0.071
O -2.175 1.913 -0.292
H 1.879 0.821 -2.186
H 2.415 -0.856 -2.204
H 1.239 -0.287 -3.423
H -0.649 -1.829 0.496
H 0.949 -1.213 2.617
H -2.257 -0.058 1.015